Molecules in contact, calculated (gas phase, best geometry found, against the relaxed molecules far apart, ±0.4 kJ/mol):

{"pair": "acetone, CC(C)=O with [SiH4]", "interaction_energy_kj_per_mol": -9.7, "closest_contact": "H···H 2.58 Å"}
{"pair": "dimethyl sulfide, CSC with dimethyl sulfide, CSC", "interaction_energy_kj_per_mol": -15.2, "closest_contact": "H···H 2.87 Å"}
{"pair": "C#CC[C@@H](C)Br with hydrogen chloride, Cl", "interaction_energy_kj_per_mol": -16.6, "closest_contact": "C···H 2.35 Å"}
{"pair": "C#CSC with methanethiol, CS", "interaction_energy_kj_per_mol": -16.9, "closest_contact": "C···H 2.76 Å"}
{"pair": "S/C=C/C1CC1 with hydrogen bromide, Br", "interaction_energy_kj_per_mol": -18.6, "closest_contact": "S···H 2.44 Å"}
{"pair": "c1cnc[nH]1 with naphthalene, c1ccc2ccccc2c1", "interaction_energy_kj_per_mol": -26.7, "closest_contact": "H···C 2.58 Å"}
{"pair": "acetic acid, CC(=O)O with dimethyl disulfide, CSSC", "interaction_energy_kj_per_mol": -27.5, "closest_contact": "H···S 2.32 Å"}
{"pair": "S=C=NCCl with acetic acid, CC(=O)O", "interaction_energy_kj_per_mol": -31.4, "closest_contact": "H···O 2.31 Å"}
{"pair": "C/N=C/OC with formamide, NC=O", "interaction_energy_kj_per_mol": -33.9, "closest_contact": "N···H 2.03 Å"}
{"pair": "O=C[C@@H]([SiH3])CBr with 2-pyridone, O=c1cccc[nH]1", "interaction_energy_kj_per_mol": -41.0, "closest_contact": "O···H 1.90 Å"}
{"pair": "C[C@@H](O)[SiH3] with acetamide, CC(N)=O", "interaction_energy_kj_per_mol": -44.4, "closest_contact": "H···O 1.84 Å"}
{"pair": "cyanide, [C-]#N with pyrrole, c1cc[nH]c1", "interaction_energy_kj_per_mol": -89.3, "closest_contact": "N···H 1.74 Å"}